Calculated electron affinities of radicals (gas phase, 298.15 K, machine-learned potential, ±0.02 eV):

radical: anion, electron affinity (eV)
[C]#CC(C)CS(C)(=O)=O: [C-]#CC(C)CS(C)(=O)=O, 3.563
C#CC(C)[CH]S(C)(=O)=O: C#CC(C)[CH-]S(C)(=O)=O, 2.256
C#CC(C)CS([CH2])(=O)=O: C#CC(C)CS([CH2-])(=O)=O, 2.398
[C]#CC(C)CSC: [C-]#CC(C)CSC, 3.091
[C]#CC(C)C[N+](=O)[O-]: [C-]#CC(C)C[N+](=O)[O-], 3.440
[C]#CCC(C)C#C: [C-]#CCC(C)C#C, 3.076
[C]#CC(C)CC#C: [C-]#CC(C)CC#C, 3.069
[C]#CCC(C)C(=O)OC: [C-]#CCC(C)C(=O)OC, 3.067
C#CC[C](C)C(=O)OC: C#CC[C-](C)C(=O)OC, 1.616
[C]#CCC(C)C(C)(C)C: [C-]#CCC(C)C(C)(C)C, 2.962
[C]#CCC(C)C(C)=O: [C-]#CCC(C)C(C)=O, 3.210
C#CC[C](C)C(C)=O: C#CC[C-](C)C(C)=O, 1.687
C#CCC(C)C([CH2])=O: C#CCC(C)C([CH2-])=O, 2.092
[C]#CCC(C)C(N)=O: [C-]#CCC(C)C(N)=O, 3.503
C#CC[C](C)C(N)=O: C#CC[C-](C)C(N)=O, 1.509
C#CCC(C)C([NH])=O: C#CCC(C)C([NH-])=O, 3.050
[C]#CCC(C)C1CC1: [C-]#CCC(C)C1CC1, 2.923
[C]#CCC(C)C=C: [C-]#CCC(C)C=C, 2.981
[C]#CCC(C)NC(C)=O: [C-]#CCC(C)NC(C)=O, 3.403
C#CCC(C)[N]C(C)=O: C#CCC(C)[N-]C(C)=O, 2.887
C#CCC(C)NC([CH2])=O: C#CCC(C)NC([CH2-])=O, 1.652
[C]#CCC(C)S(C)(=O)=O: [C-]#CCC(C)S(C)(=O)=O, 3.536
C#CC[C](C)S(C)(=O)=O: C#CC[C-](C)S(C)(=O)=O, 1.985
C#CCC(C)S([CH2])(=O)=O: C#CCC(C)S([CH2-])(=O)=O, 2.456